## Isomers, computed (isolated molecules, 298.15 K)

### C14H13ClO (±1.1 kJ/mol)

isomer	ΔH relative to the lowest isomer listed (kJ/mol)
Clc1ccc(/C=C/C=C\C=C/[C@H]2CO2)cc1	13.7
Clc1ccc(/C=C/C=C/C=C\[C@H]2CO2)cc1	10.5
Clc1ccc(/C=C/C=C\C=C\[C@H]2CO2)cc1	6.4
Clc1ccc(/C=C/C=C/C=C/[C@H]2CO2)cc1	0.0

### C19H35NO2 (±1.3 kJ/mol)

isomer	ΔH relative to the lowest isomer listed (kJ/mol)
C=C[C@H]1CCCC[C@H]1CC[C@@]1(OCCCC)CCN[C@@H]1OC	17.5
C=C[C@H]1CCCC[C@H]1CC[C@]1(OCCCC)CCN[C@H]1OC	17.4
C=C[C@H]1CCCC[C@H]1CC[C@@]1(OCCCC)CCN[C@H]1OC	5.3
C=C[C@H]1CCCC[C@@H]1CC[C@]1(OCCCC)CCN[C@H]1OC	0.0

### C13H23NO (±3 kJ/mol)

isomer	ΔH relative to the lowest isomer listed (kJ/mol)
C=C[C@H]1CCCC[C@H]2C[C@H](OC)NC[C@@H]21	93.9
C1CC[C@H]2CCO[C@H]3CCCN[C@@]23CC1	19.4
C1CC[C@H]2[C@H](C1)CCC[C@H]1CNCO[C@@H]12	3.0
C1CC[C@H]2C[C@H]3CCCO[C@@H]3C[C@@H]2NC1	0.0